Calculated positions (bohr), displacements from the relaxed shape (bohr), forces (hartree/bohr, ±0.00018) and work on the way back, half of force times distance (hartree), a distorted molecule. Atoms in the order of the SMILES, hydrogens last

# CC/C(=C/S(C)(=O)=O)C1CC1

atom	x (bohr)	y (bohr)	z (bohr)	dx (bohr)	dy (bohr)	dz (bohr)	Fx (hartree/bohr)	Fy (hartree/bohr)	Fz (hartree/bohr)	work (hartree)
C1	-2.320	-0.252	-5.003	0.023	-0.112	0.021	-0.0469	0.0324	0.0113	0.0022
C2	-2.250	1.259	-2.541	0.017	-0.015	-0.015	0.0132	0.0003	0.0044	-0.0001
C3	-0.003	0.627	-0.799	0.102	-0.015	-0.015	-0.0860	0.0527	0.0318	0.0050
C4	1.714	-0.860	-1.592	-0.064	0.000	-0.008	0.0753	-0.0490	-0.0212	0.0023
S5	4.422	-1.803	0.191	-0.001	-0.015	0.004	0.0381	0.0261	0.0129	0.0002
C6	3.196	-3.872	2.487	0.023	0.037	0.039	-0.0013	-0.0063	0.0015	0.0001
O7	6.059	-3.230	-1.506	0.059	-0.023	-0.010	-0.0201	0.0137	0.0147	0.0008
O8	5.526	0.327	1.647	0.068	0.009	0.095	-0.0222	-0.0325	-0.0294	0.0023
C9	-0.186	1.694	1.864	-0.017	-0.037	0.070	-0.0097	-0.0002	-0.0536	0.0018
C10	-1.927	3.851	2.501	0.020	0.001	0.021	-0.0056	0.0004	-0.0078	0.0001
C11	-2.426	1.215	3.413	0.023	-0.039	-0.055	0.0074	0.0136	0.0375	0.0012
H12	-0.757	0.211	-6.086	-0.072	-0.057	0.086	0.0334	0.0010	-0.0222	0.0022
H13	-3.984	0.416	-6.130	0.018	-0.014	-0.030	0.0116	-0.0089	0.0101	0.0000
H14	-2.508	-2.216	-4.656	-0.066	-0.041	0.078	0.0013	-0.0185	0.0005	-0.0004
H15	-4.009	0.987	-1.500	0.028	0.024	0.006	0.0008	-0.0004	0.0014	0.0000
H16	-2.115	3.301	-2.916	0.073	-0.005	-0.031	-0.0019	-0.0056	-0.0019	0.0000
H17	1.827	-1.646	-3.487	0.018	0.039	-0.038	-0.0017	0.0010	0.0048	0.0001
H18	4.783	-4.565	3.628	0.016	-0.054	0.028	-0.0043	0.0066	-0.0028	0.0003
H19	2.389	-5.453	1.470	0.048	0.056	0.001	-0.0046	-0.0032	0.0003	0.0002
H20	1.772	-2.875	3.611	-0.008	0.050	0.019	0.0052	-0.0033	-0.0020	0.0001
H21	1.545	1.761	2.714	-0.083	-0.004	-0.039	0.0399	0.0004	0.0257	0.0022
H22	-3.192	4.540	1.044	0.007	-0.035	-0.001	0.0035	0.0003	0.0022	0.0000
H23	-1.245	5.263	3.804	-0.020	0.015	0.026	0.0003	-0.0021	0.0001	0.0000
H24	-2.104	0.889	5.428	-0.018	0.022	-0.009	-0.0037	-0.0031	-0.0090	0.0000
H25	-3.952	0.286	2.586	0.059	0.067	-0.072	-0.0219	-0.0155	-0.0092	0.0008

Sum of the work: 0.0215 hartree. Energy above the relaxed shape: 0.0211 hartree